Calculated conformers (isolated molecules, atoms numbered as in the SMILES, hydrogens last, machine-learned potential, ±0.4 kJ/mol)

**N/C(COc1ccccc1)=N/O**

conformer: shape, relative energy (kJ/mol)
1: H13-N1-C2-C3 -167°; N1-C2-C3-O4 39°; C2-C3-O4-C5 74°; C3-O4-C5-C6 178°; C2-N11-O12-H22 179°, 0.00
2: H13-N1-C2-C3 167°; N1-C2-C3-O4 -16°; C2-C3-O4-C5 -180°; C3-O4-C5-C6 -179°; C2-N11-O12-H22 -180°, 2.42
3: H13-N1-C2-C3 -164°; N1-C2-C3-O4 -3°; C2-C3-O4-C5 -85°; C3-O4-C5-C6 -168°; C2-N11-O12-H22 -179°, 3.66

**N/C(COc1ccccc1)=N\O**

1: H13-N1-C2-C3 27°; N1-C2-C3-O4 -43°; C2-C3-O4-C5 -74°; C3-O4-C5-C6 -178°; C2-N11-O12-H22 178°, 0.00
2: H13-N1-C2-C3 31°; N1-C2-C3-O4 -49°; C2-C3-O4-C5 176°; C3-O4-C5-C6 -177°; C2-N11-O12-H22 178°, 3.18

**N/C(Cc1ccc(F)cc1)=N/O**

1: H13-N1-C2-C3 167°; N1-C2-C3-C4 -76°; C2-C3-C4-C5 -64°; C2-N11-O12-H21 176°, 0.00
2: H13-N1-C2-C3 -172°; N1-C2-C3-C4 47°; C2-C3-C4-C5 70°; C2-N11-O12-H21 180°, 0.37

**N/C(Cc1ccc(F)cc1)=N\O**

1: H13-N1-C2-C3 -28°; N1-C2-C3-C4 61°; C2-C3-C4-C5 65°; C2-N11-O12-H21 -180°, 0.00
2: H13-N1-C2-C3 -17°; N1-C2-C3-C4 -57°; C2-C3-C4-C5 -59°; C2-N11-O12-H21 -177°, 3.86

**NC/C(=N/O)C1CC1**

1: H9-N1-C2-C3 -68°; N1-C2-C3-N4 116°; C3-N4-O5-H13 -178°; C2-C3-C6-C7 -5°, 0.00
2: H9-N1-C2-C3 55°; N1-C2-C3-N4 -9°; C3-N4-O5-H13 180°; C2-C3-C6-C7 -56°, 0.15
3: H9-N1-C2-C3 -54°; N1-C2-C3-N4 -100°; C3-N4-O5-H13 -179°; C2-C3-C6-C7 63°, 0.31
4: H9-N1-C2-C3 180°; N1-C2-C3-N4 -99°; C3-N4-O5-H13 180°; C2-C3-C6-C7 -21°, 0.31
5: H9-N1-C2-C3 -64°; N1-C2-C3-N4 -109°; C3-N4-O5-H13 178°; C2-C3-C6-C7 3°, 5.62

**NC/C(=N\O)C1CC1**

1: H9-N1-C2-C3 -59°; N1-C2-C3-N4 71°; C3-N4-O5-H13 178°; C2-C3-C6-C7 30°, 0.00
2: H9-N1-C2-C3 176°; N1-C2-C3-N4 -177°; C3-N4-O5-H13 179°; C2-C3-C6-C7 166°, 3.87
3: H9-N1-C2-C3 67°; N1-C2-C3-N4 -77°; C3-N4-O5-H13 -179°; C2-C3-C6-C7 171°, 4.48
4: H9-N1-C2-C3 -65°; N1-C2-C3-N4 178°; C3-N4-O5-H13 -179°; C2-C3-C6-C7 -166°, 5.97
5: H9-N1-C2-C3 70°; N1-C2-C3-N4 -137°; C3-N4-O5-H13 179°; C2-C3-C6-C7 156°, 7.93